Calculated electron affinities of radicals (gas phase, 298.15 K, ±3 kJ/mol)

| radical | anion | electron affinity (kJ/mol) |
| --- | --- | --- |
| C=CC(OC(=O)CC[NH])c1ccc(C)cc1 | C=CC(OC(=O)CC[NH-])c1ccc(C)cc1 | 117.8 |
| C=CC(OC(=O)CC[NH])c1ccc([N+](=O)[O-])cc1 | C=CC(OC(=O)CC[NH-])c1ccc([N+](=O)[O-])cc1 | 156.3 |
| C=CC(OC(=O)[CH]Cc1ccccc1)C1CCC1 | C=CC(OC(=O)[CH-]Cc1ccccc1)C1CCC1 | 186.0 |
| C=CC(OC(=O)[CH]CN)c1ccc(C)cc1 | C=CC(OC(=O)[CH-]CN)c1ccc(C)cc1 | 195.5 |
| C=C[C](OC(=O)CCCl)S(C)(=O)=O | C=C[C-](OC(=O)CCCl)S(C)(=O)=O | 219.6 |
| C=CC(OC(=O)[CH]CN)c1ccc([N+](=O)[O-])cc1 | C=CC(OC(=O)[CH-]CN)c1ccc([N+](=O)[O-])cc1 | 220.5 |
| [CH2]S(=O)(=O)C(C=C)OC(=O)CCCl | C=CC(OC(=O)CCCl)S([CH2-])(=O)=O | 262.3 |